Enthalpies of isomers, computed (isolated molecules, 298.15 K):

C7H12FNO (±0.8 kJ/mol)

isomer: relative enthalpy (kJ/mol)
- C=C[C@@H](N)OC/C=C/CF: 0.0
- C=C[C@@H](N)OC/C=C\CF: 5.7

C7H10N2O2 (±0.9 kJ/mol)

- NC/C(Cc1ccco1)=N\O: 0.0
- NC/C(Cc1ccco1)=N/O: 0.4

C4H9N3O2 (±0.8 kJ/mol)

- CC(=O)NC/C(N)=N/O: 0.0
- CC(=O)NC/C(N)=N\O: 18.5

C16H16FN3O (±4 kJ/mol)

- O=C(Nc1cccnc1)Nc1cc(F)cc2c1CCCC2: 0.0
- O/N=C/c1ccc(CN[C@@H]2Cc3ccccc3N2)cc1F: 240.0

C5H4F3NO4 (±1 kJ/mol)

- O=C(/C=C(\O)[N+](=O)[O-])CC(F)(F)F: 0.0
- O=C(/C=C(/O)[N+](=O)[O-])CC(F)(F)F: 34.8

C5H7NO3 (±0.8 kJ/mol)

- CC(=O)C/C=C\[N+](=O)[O-]: 0.0
- CC(=O)C/C=C/[N+](=O)[O-]: 0.6

C9H13N5O3Si (±3 kJ/mol)

- C[Si](C)(CO)c1nc([C@@H](O)c2ccnnn2)no1: 0.0
- CNC[Si](C)(C)c1cnc2nonc2c1[N+](=O)[O-]: 253.6

C7H8N4O2S2 (±3 kJ/mol)

- N#C[C@@H](SCOCN)C(=O)c1ncsn1: 0.0
- CS(=O)(=O)Cn1ncc2c(S)cnnc21: 70.5